## Bond lengths and angles, calculated (isolated molecules, atoms numbered as in the SMILES, hydrogens last)

### C=C[C@H](C[C@H](C=C)C(N)=O)SC

bond     length (Å)
C1=C2    1.333
C2-C3    1.493
C3-C4    1.526
C4-C5    1.535
C5-C6    1.501
C6=C7    1.332
C5-C8    1.522
C8-N9    1.358
C8=O10   1.216
C3-S11   1.825
S11-C12  1.799
C1-H13   1.080
C1-H14   1.083
C2-H15   1.085
C3-H16   1.092
C4-H17   1.091
C4-H18   1.093
C5-H19   1.091
C6-H20   1.084
C7-H21   1.083
C7-H22   1.080
N9-H23   1.004
N9-H24   1.001
C12-H25  1.088
C12-H26  1.087
C12-H27  1.088

angle       value (degrees)
C1-C2-C3    123.8
C2-C3-C4    111.4
C2-C3-S11   110.0
C4-C3-S11   108.6
C3-C4-C5    113.8
C4-C5-C6    111.5
C4-C5-C8    108.0
C6-C5-C8    108.7
C5-C6-C7    123.8
C5-C8-N9    115.5
C5-C8-O10   122.0
N9-C8-O10   122.5
C3-S11-C12  99.3

### C=CCNS(=O)(=O)c1cccc(N)c1

bond     length (Å)
C1=C2    1.331
C2-C3    1.495
C3-N4    1.465
N4-S5    1.635
S5=O6    1.426
S5=O7    1.426
S5-C8    1.766
C8:C9    1.390
C9:C10   1.392
C10:C11  1.387
C11:C12  1.399
C12-N13  1.392
C12:C14  1.395
C14:C8   1.390
C1-H15   1.082
C1-H16   1.080
C2-H17   1.083
C3-H18   1.090
C3-H19   1.094
N4-H20   1.012
C9-H21   1.079
C10-H22  1.081
C11-H23  1.082
N13-H24  1.006
N13-H25  1.006
C14-H26  1.082

angle       value (degrees)
C1-C2-C3    123.3
C2-C3-N4    109.2
C3-N4-S5    118.9
N4-S5-O6    105.7
N4-S5-O7    106.6
N4-S5-C8    105.7
O6-S5-O7    122.3
O6-S5-C8    107.9
O7-S5-C8    107.5
S5-C8-C9    119.5
S5-C8-C14   118.5
C9-C8-C14   121.9
C8-C9-C10   118.1
C9-C10-C11  120.8

### COC(=O)CS[C@@]12CCC[C@@]1(OC(F)(F)F)C[C@@H](NN)C2

bond     length (Å)
C1-O2    1.435
O2-C3    1.342
C3=O4    1.204
C3-C5    1.507
C5-S6    1.807
S6-C7    1.852
C7-C8    1.524
C8-C9    1.554
C9-C10   1.556
C10-C11  1.517
C11-O12  1.475
O12-C13  1.332
C13-F14  1.342
C13-F15  1.327
C13-F16  1.338
C11-C17  1.515
C17-C18  1.555
C18-N19  1.456
N19-N20  1.432
C18-C21  1.566
C11-C7   1.544
C21-C7   1.525
C1-H22   1.084
C1-H23   1.086
C1-H24   1.088
C5-H25   1.089
C5-H26   1.086
C8-H27   1.086
C8-H28   1.089
C9-H29   1.088
C9-H30   1.088
C10-H31  1.085
C10-H32  1.088
C17-H33  1.092
C17-H34  1.085
C18-H35  1.087
N19-H36  1.015
N20-H37  1.014
N20-H38  1.010
C21-H39  1.086
C21-H40  1.089

angle       value (degrees)
C1-O2-C3    114.1
O2-C3-O4    123.7
O2-C3-C5    112.2
O4-C3-C5    124.1
C3-C5-S6    114.7
C5-S6-C7    102.1
S6-C7-C8    110.1
S6-C7-C11   105.9
S6-C7-C21   109.0
C8-C7-C11   101.6
C8-C7-C21   126.2
C11-C7-C21  101.6
C7-C8-C9    103.4
C8-C9-C10   107.1

### COC(=O)CS[C@@]12CCC[C@]1(OC(F)(F)F)C[C@H](NN)C2

bond     length (Å)
C1-O2    1.432
O2-C3    1.339
C3=O4    1.206
C3-C5    1.503
C5-S6    1.817
S6-C7    1.813
C7-C8    1.534
C8-C9    1.527
C9-C10   1.527
C10-C11  1.530
C11-O12  1.453
O12-C13  1.333
C13-F14  1.344
C13-F15  1.326
C13-F16  1.337
C11-C17  1.531
C17-C18  1.519
C18-N19  1.452
N19-N20  1.431
C18-C21  1.520
C11-C7   1.589
C21-C7   1.543
C1-H22   1.087
C1-H23   1.084
C1-H24   1.087
C5-H25   1.084
C5-H26   1.087
C8-H27   1.089
C8-H28   1.090
C9-H29   1.092
C9-H30   1.088
C10-H31  1.088
C10-H32  1.090
C17-H33  1.085
C17-H34  1.093
C18-H35  1.099
N19-H36  1.015
N20-H37  1.009
N20-H38  1.015
C21-H39  1.091
C21-H40  1.093

angle       value (degrees)
C1-O2-C3    114.5
O2-C3-O4    123.7
O2-C3-C5    111.1
O4-C3-C5    125.2
C3-C5-S6    110.6
C5-S6-C7    103.8
S6-C7-C8    114.3
S6-C7-C11   116.5
S6-C7-C21   104.3
C8-C7-C11   105.0
C8-C7-C21   112.6
C11-C7-C21  104.0
C7-C8-C9    103.9
C8-C9-C10   102.3

### c1ccc(NC[C@@H]2CCCNC2)nc1

bond     length (Å)
C1:C2    1.398
C2:C3    1.376
C3:C4    1.411
C4-N5    1.368
N5-C6    1.450
C6-C7    1.523
C7-C8    1.525
C8-C9    1.525
C9-C10   1.526
C10-N11  1.459
N11-C12  1.459
C4:N13   1.334
N13:C14  1.341
C14:C1   1.381
C12-C7   1.527
C1-H15   1.079
C2-H16   1.081
C3-H17   1.082
N5-H18   1.002
C6-H19   1.092
C6-H20   1.092
C7-H21   1.094
C8-H22   1.092
C8-H23   1.097
C9-H24   1.094
C9-H25   1.092
C10-H26  1.094
C10-H27  1.090
N11-H28  1.013
C12-H29  1.097
C12-H30  1.090
C14-H31  1.083

angle       value (degrees)
C2-C1-C14   117.6
C1-C2-C3    119.4
C2-C3-C4    118.6
C3-C4-N5    120.1
C3-C4-N13   122.6
N5-C4-N13   117.3
C4-N5-C6    122.2
N5-C6-C7    113.4
C6-C7-C8    110.7
C6-C7-C12   111.6
C8-C7-C12   109.7
C7-C8-C9    110.8
C8-C9-C10   110.5
C9-C10-N11  113.8